Isomers, calculated (isolated molecules, 298.15 K):

C12H19BN4O5S2 (±1.4 kJ/mol)

isomer: relative enthalpy (kJ/mol)
C=Cc1ncc(S[C@H]2CCN(B(O)O)[C@H]([C@H]([C@H](C)O)[N+](=O)[O-])S2)[nH]1: 9
C=Cc1ncc(S[C@H]2CCN(B(O)O)[C@H]([C@H]([C@@H](C)O)[N+](=O)[O-])S2)[nH]1: 8
C=Cc1ncc(S[C@H]2CCN(B(O)O)[C@H]([C@@H]([C@H](C)O)[N+](=O)[O-])S2)[nH]1: 0

C14H11N3O4 (±4 kJ/mol)

Cc1ccc(C=O)nc1C(=O)Nc1ccc([N+](=O)[O-])cc1: 264
COC(=O)c1cccc(/N=N/c2cccc(C(=O)O)n2)c1: 96
CCOc1ncc(C#N)c(C(=O)Oc2ccccn2)c1O: 82
NC(=O)c1[nH]ccc1COC(=O)c1cc2cccnc2o1: 0

C9H7FN2O (±2 kJ/mol)

FCc1ccnc(-c2ccco2)n1: 156
Oc1cc(-c2ccc(F)cc2)n[nH]1: 131
N#Cc1cccc(NC(=O)CF)c1: 70
NC(=O)c1ccc2c(F)c[nH]c2c1: 32
NC(=O)c1cccc2cc(F)[nH]c12: 0